# Electron affinities of radicals, computed (gas phase, 298.15 K, from a machine-learned potential, ±0.4 kcal/mol)

radical	anion	electron affinity (kcal/mol)
O=C([CH]S)NCS	O=C([CH-]S)NCS	48.4
O=C(C[S])NCS	O=C(C[S-])NCS	64.2
O=C(CS)[N]CS	O=C(CS)[N-]CS	78.7
O=C(CS)NC[S]	O=C(CS)NC[S-]	63.5